# Isomers of C8H15NO2, computed (gas phase, 298.15 K, ±0.5 kcal/mol)

isomer: relative enthalpy (kcal/mol)
- CC(C)(C)[C@@H]1C[C@H](N)OC1=O: 0.0
- CC(=O)CC(C)(C)NC(C)=O: 0.4
- CC(=O)O[C@H]1CC[C@H](N)CC1: 1.9
- COC(=O)C(=N)CC(C)(C)C: 18.2
- CC(=O)CC(=N)OCC(C)C: 21.5
- C=CC[C@@H](CN)COC(C)=O: 25.4
- CC(C)[C@@H](NC1CC1)C(=O)O: 27.1
- CCC/C(=N\CC(C)=O)OC: 30.9
- OC[C@@H]1CO[C@H]2CNCC[C@@H]12: 33.1
- CCO[C@@H]1C[C@H]2NCC[C@]21O: 47.4
- COCC(=O)N(C)CC1CC1: 51.3
- C=C[C@@H](CN)OC/C=C/OC: 69.8